Computed bond lengths and angles (gas phase, atoms numbered as in the SMILES, hydrogens last)

NC(=O)c1cc(F)[nH]n1

bond	length (Å)
N1-C2	1.352
C2=O3	1.217
C2-C4	1.485
C4:C5	1.411
C5:C6	1.365
C6-F7	1.318
C6:N8	1.348
N8:N9	1.345
N9:C4	1.330
N1-H10	1.003
N1-H11	1.002
C5-H12	1.073
N8-H13	1.003

angle	value (degrees)
N1-C2-O3	124.3
N1-C2-C4	114.5
O3-C2-C4	121.2
C2-C4-C5	126.0
C2-C4-N9	121.2
C5-C4-N9	112.8
C4-C5-C6	102.5
C5-C6-F7	131.5
C5-C6-N8	109.0
F7-C6-N8	119.5
C6-N8-N9	111.4
N8-N9-C4	104.2

NC(=O)c1cc([N+](=O)[O-])n[nH]1

bond	length (Å)
N1-C2	1.349
C2=O3	1.218
C2-C4	1.480
C4:C5	1.380
C5:C6	1.400
C6-N7	1.447
N7=O8	1.216
N7-O9	1.226
C6:N10	1.325
N10:N11	1.327
N11:C4	1.353
N1-H12	1.001
N1-H13	1.003
C5-H14	1.074
N11-H15	1.007

angle	value (degrees)
N1-C2-O3	124.1
N1-C2-C4	116.2
O3-C2-C4	119.8
C2-C4-C5	136.0
C2-C4-N11	117.6
C5-C4-N11	106.4
C4-C5-C6	102.9
C5-C6-N7	125.8
C5-C6-N10	113.8
N7-C6-N10	120.4
C6-N7-O8	118.5
C6-N7-O9	115.5
O8-N7-O9	126.0
C6-N10-N11	103.0

NCc1cc(-c2ccccc2)[nH]n1

bond	length (Å)
N1-C2	1.463
C2-C3	1.493
C3:C4	1.410
C4:C5	1.381
C5-C6	1.462
C6:C7	1.397
C7:C8	1.388
C8:C9	1.392
C9:C10	1.390
C10:C11	1.389
C5:N12	1.357
N12:N13	1.346
N13:C3	1.330
C11:C6	1.397
N1-H14	1.011
N1-H15	1.012
C2-H16	1.091
C2-H17	1.093
C4-H18	1.075
C7-H19	1.081
C8-H20	1.081
C9-H21	1.081
C10-H22	1.081
C11-H23	1.082
N12-H24	1.003

angle	value (degrees)
N1-C2-C3	110.2
C2-C3-C4	128.1
C2-C3-N13	120.4
C4-C3-N13	111.5
C3-C4-C5	105.1
C4-C5-C6	131.8
C4-C5-N12	105.7
C6-C5-N12	122.5
C5-C6-C7	120.1
C5-C6-C11	121.0
C7-C6-C11	118.9
C6-C7-C8	120.4
C7-C8-C9	120.3
C8-C9-C10	119.6

NCc1cc(C(N)=O)n[nH]1

bond	length (Å)
N1-C2	1.463
C2-C3	1.493
C3:C4	1.377
C4:C5	1.407
C5-C6	1.483
C6-N7	1.354
C6=O8	1.218
C5:N9	1.333
N9:N10	1.338
N10:C3	1.354
N1-H11	1.010
N1-H12	1.012
C2-H13	1.091
C2-H14	1.093
C4-H15	1.074
N7-H16	1.003
N7-H17	1.002
N10-H18	1.005

angle	value (degrees)
N1-C2-C3	109.5
C2-C3-C4	133.2
C2-C3-N10	120.6
C4-C3-N10	106.1
C3-C4-C5	104.4
C4-C5-C6	126.8
C4-C5-N9	111.9
C6-C5-N9	121.3
C5-C6-N7	114.5
C5-C6-O8	121.6
N7-C6-O8	123.9
C5-N9-N10	104.1
N9-N10-C3	113.4